Calculated geometry (gas phase, Å, at the energy minimum):

**O=Cc1cc(Cl)nnc1S, C5H3ClN2OS**

13
O=Cc1cc(Cl)nnc1S C5H3ClN2OS
O 0.286 -2.839 0.066
N -0.681 2.059 -0.381
Cl 1.127 3.302 1.002
C -0.867 -0.235 -0.636
S -1.776 -1.540 -1.356
C 0.910 0.631 0.690
H 1.695 -1.835 1.103
H 1.788 0.533 1.315
C 0.383 1.882 0.380
N -1.307 1.001 -0.891
C 0.270 -0.470 0.169
C 0.791 -1.819 0.470
H -2.620 -0.670 -1.932

Rotational constants (GHz): 2.183, 0.598, 0.469

**O=[N+]([O-])c1ccc(Br)s1, C4H2BrNO2S**

11
O=[N+]([O-])c1ccc(Br)s1 C4H2BrNO2S
H 0.696 -1.667 -0.811
O 0.972 2.216 -1.765
H -0.744 -2.058 1.397
O 1.592 0.227 -2.401
Br -2.034 0.302 2.996
C -0.990 0.086 1.468
C -0.537 -1.098 0.954
C 0.314 0.430 -0.530
S -0.511 1.461 0.562
N 1.012 0.996 -1.650
C 0.230 -0.896 -0.220

Rotational constants (GHz): 3.627, 0.449, 0.400

**O=C(CCl)Cc1ccncc1, C8H8ClNO**

19
O=C(CCl)Cc1ccncc1 C8H8ClNO
N -2.434 -1.750 -0.094
C 1.269 1.643 -0.087
H -1.104 -3.273 -0.461
H 1.980 1.927 -2.078
Cl 2.939 -0.110 -1.373
H 1.858 0.021 1.179
H 0.776 0.621 -1.910
C -1.196 -2.246 -0.130
O 1.150 2.835 0.071
H 0.780 1.222 1.920
C -2.562 -0.485 0.314
C 1.640 1.106 -1.459
H -3.571 -0.095 0.342
C -1.493 0.318 0.690
C -0.061 -1.525 0.226
C 0.981 0.647 1.019
H 0.916 -1.985 0.170
C -0.204 -0.209 0.651
H -1.663 1.337 1.011

Rotational constants (GHz): 1.593, 0.636, 0.505

**CC(=O)n1cncn1, C4H5N3O**

13
CC(=O)n1cncn1 C4H5N3O
H 0.039 -2.262 -0.527
C -0.562 1.495 0.809
C 1.263 0.877 1.621
N 0.306 1.853 1.719
C -0.104 -1.561 -1.347
N 1.036 -0.046 0.716
N -0.153 0.357 0.188
H 0.884 -1.294 -1.712
H -1.480 1.990 0.548
H -0.700 -2.006 -2.135
H 2.145 0.858 2.237
C -0.812 -0.341 -0.855
O -1.862 0.081 -1.263

Rotational constants (GHz): 5.059, 1.759, 1.315

**CCO[C@H](O)c1nc(C=O)nc(C(F)(F)F)n1, C8H8F3N3O3**

25
CCO[C@H](O)c1nc(C=O)nc(C(F)(F)F)n1 C8H8F3N3O3
F -1.953 -4.248 -1.007
C 0.466 2.324 2.076
C -1.020 -2.114 -0.730
F -2.394 -3.223 0.832
N -0.552 -1.408 0.284
C -2.185 -3.058 -0.463
C 0.943 -1.169 -3.599
O 1.875 -0.482 -3.917
H -0.298 4.216 2.718
C 1.037 0.291 1.037
C 0.422 -1.238 -2.186
H 2.507 0.697 -0.112
H 0.391 -1.807 -4.304
C -0.441 3.515 1.898
H 0.242 1.791 3.005
N 0.996 -0.485 -1.251
H -0.216 4.024 0.963
H 0.943 -0.191 2.012
O 0.246 1.441 0.975
O 2.387 0.531 0.831
N -0.593 -2.074 -1.990
C 0.462 -0.600 -0.041
H -1.483 3.205 1.882
F -3.297 -2.563 -1.008
H 1.514 2.624 2.095

Rotational constants (GHz): 0.547, 0.303, 0.221

**CC(C)(C)Cc1ccc(CCO)cc1, C13H20O**

34
CC(C)(C)Cc1ccc(CCO)cc1 C13H20O
C -0.593 -4.113 0.273
H -2.154 -2.268 1.562
C 0.347 2.412 -0.190
C 0.389 3.896 -0.423
C 1.004 1.535 -1.055
C -0.774 -2.480 -1.595
C -0.279 1.876 0.934
H -2.933 -2.747 0.052
H 0.306 4.112 -1.490
C -0.256 0.506 1.181
H 2.538 4.060 -0.436
H 1.543 -0.490 -1.493
C 1.689 4.503 0.095
H -1.396 -4.714 -0.154
H 0.355 -4.489 -0.117
H -1.571 -3.079 -2.038
H 1.322 -2.280 0.185
H -0.598 -4.262 1.354
C -2.118 -2.158 0.477
H 1.700 5.576 -0.086
C -0.780 -2.638 -0.078
C 0.388 -1.855 0.560
H -0.447 4.379 0.083
H -0.792 2.538 1.621
H -2.297 -1.111 0.234
H -0.929 -1.443 -1.889
H 0.367 -2.037 1.638
C 1.025 0.169 -0.808
H 1.788 3.404 1.687
C 0.389 -0.372 0.312
H 1.504 1.928 -1.932
H -0.747 0.115 2.063
O 1.837 4.344 1.494
H 0.175 -2.817 -2.019

Rotational constants (GHz): 1.914, 0.290, 0.281